Calculated positions (Å), a relaxed molecule. Atoms in no particular order

{"atoms": ["H", "C", "C", "H", "C", "C", "C", "O", "C", "C", "H", "C", "H", "H", "O", "C", "H", "C", "H", "H", "C", "H", "H", "H", "N", "O", "C"],
 "positions": [[3.051, -0.597, 3.184], [-2.17, -1.665, 0.159], [-2.639, 0.709, 0.136], [1.444, -0.769, -1.185], [-3.055, -0.605, 0.36], [-0.874, -1.404, -0.268], [-1.343, 0.957, -0.285], [0.824, 0.356, -3.266], [-4.395, -0.865, 0.8], [-0.45, -0.097, -0.493], [2.804, 1.015, -0.14], [0.973, 1.067, -2.134], [3.989, 0.182, 1.81], [-1.021, 1.975, -0.464], [1.058, 2.267, -2.12], [3.084, -0.31, 2.142], [-2.498, -2.678, 0.334], [1.79, 0.826, 0.214], [0.782, 0.996, -3.989], [0.908, -0.198, 1.957], [0.98, 0.178, -0.912], [-0.184, -2.222, -0.419], [-3.332, 1.523, 0.292], [1.348, 1.789, 0.476], [-5.477, -1.072, 1.157], [2.565, -1.288, 1.233], [1.84, -0.067, 1.418]]}

Bonds of each atom but hydrogen, with their lengths:
C2: C5 1.395, C6 1.389, H17 1.079
C3: C5 1.396, C7 1.385, H23 1.080
C5: C2 1.395, C3 1.396, C9 1.434
C6: C2 1.389, C10 1.392, H22 1.081
C7: C3 1.385, C10 1.397, H14 1.083
O8: C12 1.345, H19 0.966
C9: C5 1.434, N25 1.158
C10: C6 1.392, C7 1.397, C21 1.515
C12: O8 1.345, O15 1.203, C21 1.511
O15: C12 1.203
C16: H1 1.081, H13 1.082, O26 1.433, C27 1.460
C18: H11 1.091, C21 1.531, H24 1.092, C27 1.500
C21: H4 1.089, C10 1.515, C12 1.511, C18 1.531
N25: C9 1.158
O26: C16 1.433, C27 1.432
C27: C16 1.460, C18 1.500, H20 1.085, O26 1.432

Double bond: C12=O15
Triple bond: C9#N25
Aromatic bonds: C2:C5, C2:C6, C3:C5, C3:C7, C6:C10, C7:C10

SMILES: N#Cc1ccc([C@H](C[C@@H]2CO2)C(=O)O)cc1

Atoms in the order of the SMILES: N25, C9, C5, C2, C6, C10, C21, C18, C27, C16, O26, C12, O15, O8, C7, C3